Computed conformers (isolated molecules, atoms numbered as in the SMILES, hydrogens last, from a machine-learned potential, ±0.1 kcal/mol)

O=C(OC[N+](=O)[O-])c1noc(O)n1

conformer: shape, energy above the lowest (kcal/mol)
- 1: O1-C2-O3-C4 -4°; C2-O3-C4-N5 -79°; O3-C4-N5-O6 5°; O1-C2-C8-N9 -177°; O10-C11-O12-H16 -180°, 0.00
- 2: O1-C2-O3-C4 -4°; C2-O3-C4-N5 -80°; O3-C4-N5-O6 6°; O1-C2-C8-N9 0°; O10-C11-O12-H16 180°, 0.69
- 3: O1-C2-O3-C4 4°; C2-O3-C4-N5 80°; O3-C4-N5-O6 -5°; O1-C2-C8-N9 -178°; O10-C11-O12-H16 1°, 1.95

O=C(OCc1ccncn1)[C@H]1CCCCOC1

- 1: O1-C2-O3-C4 3°; C2-O3-C4-C5 -84°; O3-C4-C5-C6 0°; O1-C2-C11-C12 -7°, 0.00
- 2: O1-C2-O3-C4 1°; C2-O3-C4-C5 174°; O3-C4-C5-C6 -2°; O1-C2-C11-C12 -108°, 1.97
- 3: O1-C2-O3-C4 -3°; C2-O3-C4-C5 -81°; O3-C4-C5-C6 99°; O1-C2-C11-C12 -33°, 2.58
- 4: O1-C2-O3-C4 2°; C2-O3-C4-C5 -86°; O3-C4-C5-C6 92°; O1-C2-C11-C12 -92°, 2.59
- 5: O1-C2-O3-C4 -2°; C2-O3-C4-C5 -80°; O3-C4-C5-C6 100°; O1-C2-C11-C12 104°, 2.84

O=C(OCc1nnno1)c1ccc2c(c1)CCCC2

- 1: O1-C2-O3-C4 1°; C2-O3-C4-C5 -69°; O3-C4-C5-N6 160°; O1-C2-C10-C11 -1°, 0.00
- 2: O1-C2-O3-C4 2°; C2-O3-C4-C5 74°; O3-C4-C5-N6 11°; O1-C2-C10-C11 179°, 0.06
- 3: O1-C2-O3-C4 0°; C2-O3-C4-C5 -72°; O3-C4-C5-N6 -19°; O1-C2-C10-C11 179°, 0.06
- 4: O1-C2-O3-C4 0°; C2-O3-C4-C5 -174°; O3-C4-C5-N6 -126°; O1-C2-C10-C11 0°, 0.12
- 5: O1-C2-O3-C4 0°; C2-O3-C4-C5 174°; O3-C4-C5-N6 125°; O1-C2-C10-C11 -180°, 0.13